Reaction enthalpies from bond strengths, calculated (isolated molecules, 298.15 K, bond dissociation enthalpies in kJ/mol, ±2 kJ/mol)

CC(=O)CNC(=O)NC(C)(C)C + C → CC(C)=O + CNC(=O)NC(C)(C)C: ΔH 24.0 kJ/mol
  broken: C-C in CC(=O)CNC(=O)NC(C)(C)C 328.4, C-H in C 438.0
  formed: C-C in CC(C)=O 352.2, C-H in CNC(=O)NC(C)(C)C 390.2